# Electron affinities of radicals (computed, isolated molecules, 298.15 K, from a machine-learned potential, ±0.02 eV)

radical,anion,electron affinity (eV)
[NH]Cc1ccc(CCl)cc1,[NH-]Cc1ccc(CCl)cc1,1.159
O=C(O)[C]1CC(C2CC2)CCC1=O,O=C(O)[C-]1CC(C2CC2)CCC1=O,2.973
CCC1=N[N]C(Br)=C1,CCc1cc(Br)[n-]n1,3.141
CC(=O)C=C([O])CCl,CC(=O)C=C([O-])CCl,3.158
[O]C(=O)C1CC(C2CC2)CCC1=O,O=C([O-])C1CC(C2CC2)CCC1=O,3.897